**Acidities, calculated (isolated molecules, 298.15 K, ±0.5 kcal/mol)**

OCc1cnc(Cl)nc1

| ion formed | atom | deprotonation enthalpy (kcal/mol) |
| --- | --- | --- |
| [O-]Cc1cnc(Cl)nc1 | O | 355.8 |

OCc1cnc(O)nc1

| ion formed | atom | deprotonation enthalpy (kcal/mol) |
| --- | --- | --- |
| [O-]c1ncc(CO)cn1 | O | 337.8 |
| [O-]Cc1cnc(O)nc1 | O | 360.8 |

OCc1cncnc1

| ion formed | atom | deprotonation enthalpy (kcal/mol) |
| --- | --- | --- |
| [O-]Cc1cncnc1 | O | 360.6 |

OCc1ncc(-c2ccccc2)cn1

| ion formed | atom | deprotonation enthalpy (kcal/mol) |
| --- | --- | --- |
| [O-]Cc1ncc(-c2ccccc2)cn1 | O | 374.0 |

OCc1ncc(Br)cn1

| ion formed | atom | deprotonation enthalpy (kcal/mol) |
| --- | --- | --- |
| [O-]Cc1ncc(Br)cn1 | O | 370.3 |

OCc1ncc(C2CC2)cn1

| ion formed | atom | deprotonation enthalpy (kcal/mol) |
| --- | --- | --- |
| [O-]Cc1ncc(C2CC2)cn1 | O | 377.0 |

OCc1ncc(Cc2ccccc2)cn1

| ion formed | atom | deprotonation enthalpy (kcal/mol) |
| --- | --- | --- |
| [O-]Cc1ncc(Cc2ccccc2)cn1 | O | 375.6 |

OCc1ncc(Cl)cn1

| ion formed | atom | deprotonation enthalpy (kcal/mol) |
| --- | --- | --- |
| [O-]Cc1ncc(Cl)cn1 | O | 370.8 |

OCc1ncc(F)cn1

| ion formed | atom | deprotonation enthalpy (kcal/mol) |
| --- | --- | --- |
| [O-]Cc1ncc(F)cn1 | O | 372.5 |

OCc1ncc(O)cn1

| ion formed | atom | deprotonation enthalpy (kcal/mol) |
| --- | --- | --- |
| [O-]c1cnc(CO)nc1 | O | 332.3 |
| [O-]Cc1ncc(O)cn1 | O | 376.2 |

OCc1ncc(S)cn1

| ion formed | atom | deprotonation enthalpy (kcal/mol) |
| --- | --- | --- |
| OCc1ncc([S-])cn1 | S | 324.6 |
| [O-]Cc1ncc(S)cn1 | O | 371.0 |

Oc1cnc(-c2ccccc2)nc1

| ion formed | atom | deprotonation enthalpy (kcal/mol) |
| --- | --- | --- |
| [O-]c1cnc(-c2ccccc2)nc1 | O | 332.1 |